Computed tautomeric equilibria (isolated molecules, 298.15 K, ±0.3 to 0.9 kcal/mol):

tautomer A: tautomer B | ΔH (A to B) (kcal/mol) | ΔG (A to B) (kcal/mol) | B at equilibrium (%)
COCC(=N)c1ccc(F)cc1: COC=C(N)c1ccc(F)cc1 | 0.4 | -0.2 | 60
CC(=O)Nc1cnc(C=Cn2nc3c(n2)C(NN)CC3)[nH]1: CC(=O)Nc1c[nH]c(C=Cn2nc3c(n2)C(NN)CC3)n1 | 0.3 | -0.4 | 66
CC(=O)Nc1cnc(C=Cn2nc3c(n2)C(NN)CC3)[nH]1: C=C(O)Nc1c[nH]c(C=Cn2nc3c(n2)C(NN)CC3)n1 | 23.5 | 24.3 | <1
CC(=O)Nc1cnc(C=Cn2nc3c(n2)C(NN)CC3)[nH]1: C=C(O)Nc1cnc(C=Cn2nc3c(n2)C(NN)CC3)[nH]1 | 29.7 | 29.0 | <1
CC(=O)Nc1cnc(C=Cn2nc3c(n2)C(NN)CC3)[nH]1: CC(O)=Nc1c[nH]c(C=Cn2nc3c(n2)C(NN)CC3)n1 | 5.7 | 6.1 | <1
O=C1CNC(=O)N1: O=C1N=C(O)CN1 | 15.5 | 15.8 | <1
O=C1CNC(=O)N1: OC1=NC(O)=NC1 | 26.5 | 27.2 | <1
O=C1CNC(=O)N1: O=C1CNC(O)=N1 | 17.8 | 18.2 | <1
O=C1CNC(=O)N1: O=C1CN=C(O)N1 | 15.2 | 15.5 | <1
Nc1ccc(C2=CC(Br)C2)cc1: N=C1C=CC(=C2CC(Br)C2)C=C1 | 16.8 | 17.1 | <1
CSCC(=O)CCc1ccccc1: CSC=C(O)CCc1ccccc1 | 7.6 | 7.4 | <1
CSCC(=O)CCc1ccccc1: CSCC(O)=CCc1ccccc1 | 10.1 | 9.9 | <1
C=CC(N)C(=O)OCSC: C=CC(N)=C(O)OCSC | 17.0 | 17.6 | <1
C=CC(N)C(=O)OCSC: C=CC(=N)C(O)OCSC | 16.7 | 16.7 | <1
CC(=O)NCC(=N)OCc1ccc(Cl)cc1: CC(O)=NCC(=N)OCc1ccc(Cl)cc1 | 11.4 | 11.0 | <1
CC(=O)NCC(=N)OCc1ccc(Cl)cc1: C=C(O)NCC(=N)OCc1ccc(Cl)cc1 | 23.3 | 23.7 | <1
Cc1ccc(C2CC=CC(=O)C2)cc1: Cc1ccc(C2C=CC=C(O)C2)cc1 | 10.7 | 10.7 | <1
Cc1ccc(C2CC=CC(=O)C2)cc1: Cc1ccc(C2C=CCC(=O)C2)cc1 | 3.0 | 2.7 | 1
Cc1ccc(C2CC=CC(=O)C2)cc1: Cc1ccc(C2C=CCC(O)=C2)cc1 | 10.9 | 10.8 | <1
Cc1ccc(C2CC=CC(=O)C2)cc1: Cc1ccc(C2C=C(O)C=CC2)cc1 | 12.2 | 12.2 | <1
CC(=O)n1ccnn1: C=C(O)n1ccnn1 | 17.7 | 18.2 | <1
CN(C)C1C=C1N: CN(C)C1CC1=N | -10.7 | -10.4 | >99
CN(C)C1C=C1N: CN(C)C1=C(N)C1 | 1.9 | 1.1 | 13
OCc1cccc(C=NO)c1: O=NCc1cccc(CO)c1 | 18.3 | 17.9 | <1
O=C(CS)OCC(F)(F)F: OC(C=S)OCC(F)(F)F | 26.3 | 26.8 | <1
O=C(CS)OCC(F)(F)F: OC(=CS)OCC(F)(F)F | 24.4 | 23.6 | <1